# Calculated acidities of CS(=O)(=O)c1ccc(S(C)(=O)=O)s1 (gas phase, 298.15 K, from a machine-learned potential, ±0.6 kcal/mol)

| ion formed | atom | deprotonation enthalpy (kcal/mol) |
| --- | --- | --- |
| [CH2-]S(=O)(=O)c1ccc(S(C)(=O)=O)s1 | C | 350.6 |